# Bond strengths (calculated, gas phase, 298.15 K, ±0.5 kcal/mol)

## C=CC(CC(C)=O)OC#N

bond,radicals formed,bond dissociation enthalpy (kcal/mol)
C-C,[CH]=C + CC(=O)C[CH]OC#N,102.4
C-C,C=C[CH]OC#N + [CH2]C(C)=O,71.8
C-C,[CH2]C(C=C)OC#N + C[C]=O,84.3
C-C,C=CC(C[C]=O)OC#N + [CH3],86.2
C-O,C=C[CH]CC(C)=O + N#C[O],53.6
C-O,C=CC([O])CC(C)=O + [C]#N,110.2
C-H,[CH]=CC(CC(C)=O)OC#N + [H],112.2
C-H,C=[C]C(CC(C)=O)OC#N + [H],110.0
C-H,C=C[C](CC(C)=O)OC#N + [H],85.7
C-H,C=CC([CH]C(C)=O)OC#N + [H],94.5
C-H,[CH2]C(=O)CC(C=C)OC#N + [H],96.4

## C=CC(CN)OC#N

bond,radicals formed,bond dissociation enthalpy (kcal/mol)
C-C,[CH]=C + N#CO[CH]CN,102.1
C-C,C=C[CH]OC#N + [CH2]N,71.0
C-N,[CH2]C(C=C)OC#N + [NH2],87.3
C-O,C=C[CH]CN + N#C[O],55.1
C-O,C=CC([O])CN + [C]#N,109.6
C-H,[CH]=CC(CN)OC#N + [H],112.2
C-H,C=[C]C(CN)OC#N + [H],109.8
C-H,C=C[C](CN)OC#N + [H],85.0
C-H,C=CC([CH]N)OC#N + [H],89.2
N-H,C=CC(C[NH])OC#N + [H],101.2

## C=CC(CO)OC#N

bond,radicals formed,bond dissociation enthalpy (kcal/mol)
C-C,[CH]=C + N#CO[CH]CO,103.3
C-C,C=C[CH]OC#N + [CH2]O,75.2
C-O,[CH2]C(C=C)OC#N + [OH],95.8
C-O,C=C[CH]CO + N#C[O],55.4
C-O,C=CC([O])CO + [C]#N,109.7
C-H,[CH]=CC(CO)OC#N + [H],112.1
C-H,C=[C]C(CO)OC#N + [H],110.6
C-H,C=C[C](CO)OC#N + [H],87.2
C-H,C=CC([CH]O)OC#N + [H],95.2
O-H,C=CC(C[O])OC#N + [H],107.7

## C=CC(Cc1ccccc1)OC#N

bond,radicals formed,bond dissociation enthalpy (kcal/mol)
C-C,[CH]=C + N#CO[CH]Cc1ccccc1,102.0
C-C,C=C[CH]OC#N + [CH2]c1ccccc1,66.2
C-C,[CH2]C(C=C)OC#N + [c]1ccccc1,104.4
C-O,C=C[CH]Cc1ccccc1 + N#C[O],54.6
C-O,C=CC([O])Cc1ccccc1 + [C]#N,110.9
C-H,[CH]=CC(Cc1ccccc1)OC#N + [H],111.5
C-H,C=[C]C(Cc1ccccc1)OC#N + [H],110.3
C-H,C=C[C](Cc1ccccc1)OC#N + [H],85.8
C-H,C=CC([CH]c1ccccc1)OC#N + [H],90.1
C-H,C=CC(Cc1[c]cccc1)OC#N + [H],112.3
C-H,C=CC(Cc1c[c]ccc1)OC#N + [H],112.7
C-H,C=CC(Cc1cc[c]cc1)OC#N + [H],113.0

## C=CC(Cl)OC#N

bond,radicals formed,bond dissociation enthalpy (kcal/mol)
C-C,[CH]=C + N#CO[CH]Cl,101.4
C-Cl,C=C[CH]OC#N + [Cl],68.3
C-O,C=C[CH]Cl + N#C[O],48.4
C-O,C=CC([O])Cl + [C]#N,105.7
C-H,[CH]=CC(Cl)OC#N + [H],112.2
C-H,C=[C]C(Cl)OC#N + [H],110.3
C-H,C=C[C](Cl)OC#N + [H],87.0

## C=CC(F)OC#N

bond,radicals formed,bond dissociation enthalpy (kcal/mol)
C-C,[CH]=C + N#CO[CH]F,105.9
C-F,C=C[CH]OC#N + [F],102.2
C-O,C=C[CH]F + N#C[O],54.8
C-O,C=CC([O])F + [C]#N,104.2
C-H,[CH]=CC(F)OC#N + [H],112.8
C-H,C=[C]C(F)OC#N + [H],112.2
C-H,C=C[C](F)OC#N + [H],92.0

## C=CC(OC#N)C(=O)OC

bond,radicals formed,bond dissociation enthalpy (kcal/mol)
C-C,[CH]=C + COC(=O)[CH]OC#N,95.5
C-O,C=C[CH]C(=O)OC + N#C[O],43.3
C-O,C=CC([O])C(=O)OC + [C]#N,108.9
C-C,C=C[CH]OC#N + CO[C]=O,74.7
C-O,C=CC([C]=O)OC#N + C[O],100.2
C-O,C=CC(OC#N)C([O])=O + [CH3],90.5
C-H,[CH]=CC(OC#N)C(=O)OC + [H],112.2
C-H,C=[C]C(OC#N)C(=O)OC + [H],111.0
C-H,C=C[C](OC#N)C(=O)OC + [H],81.4
C-H,[CH2]OC(=O)C(C=C)OC#N + [H],100.4

## C=CC(OC#N)C(F)F

bond,radicals formed,bond dissociation enthalpy (kcal/mol)
C-C,[CH]=C + N#CO[CH]C(F)F,103.5
C-O,C=C[CH]C(F)F + N#C[O],50.2
C-O,C=CC([O])C(F)F + [C]#N,108.9
C-C,C=C[CH]OC#N + F[CH]F,77.8
C-F,C=CC([CH]F)OC#N + [F],118.2
C-H,[CH]=CC(OC#N)C(F)F + [H],112.7
C-H,C=[C]C(OC#N)C(F)F + [H],111.9
C-H,C=C[C](OC#N)C(F)F + [H],88.2
C-H,C=CC(OC#N)[C](F)F + [H],102.8